# Calculated bond lengths and angles (isolated molecules, atoms numbered as in the SMILES, hydrogens last)

## C=CC/C(=N\C[SiH3])OC

| bond | length (Å) |
| --- | --- |
| C1=C2 | 1.331 |
| C2-C3 | 1.505 |
| C3-C4 | 1.503 |
| C4=N5 | 1.268 |
| N5-C6 | 1.454 |
| C6-Si7 | 1.880 |
| C4-O8 | 1.350 |
| O8-C9 | 1.425 |

| angle | value (degrees) |
| --- | --- |
| C1-C2-C3 | 125.6 |
| C2-C3-C4 | 113.5 |
| C3-C4-N5 | 128.8 |
| C3-C4-O8 | 110.6 |
| N5-C4-O8 | 120.6 |
| C4-N5-C6 | 119.1 |
| N5-C6-Si7 | 108.8 |
| C4-O8-C9 | 115.6 |

## c1ccc(CSCc2cccs2)cc1

| bond | length (Å) |
| --- | --- |
| C1:C2 | 1.389 |
| C2:C3 | 1.393 |
| C3:C4 | 1.393 |
| C4-C5 | 1.504 |
| C5-S6 | 1.812 |
| S6-C7 | 1.811 |
| C7-C8 | 1.492 |
| C8:C9 | 1.368 |
| C9:C10 | 1.423 |
| C10:C11 | 1.365 |
| C11:S12 | 1.714 |
| C4:C13 | 1.396 |
| C13:C14 | 1.388 |
| C14:C1 | 1.393 |
| S12:C8 | 1.722 |

| angle | value (degrees) |
| --- | --- |
| C2-C1-C14 | 119.6 |
| C1-C2-C3 | 120.1 |
| C2-C3-C4 | 120.7 |
| C3-C4-C5 | 120.1 |
| C3-C4-C13 | 118.9 |
| C5-C4-C13 | 121.0 |
| C4-C5-S6 | 113.8 |
| C5-S6-C7 | 99.3 |
| S6-C7-C8 | 114.3 |
| C7-C8-C9 | 127.1 |
| C7-C8-S12 | 121.9 |
| C9-C8-S12 | 110.9 |
| C8-C9-C10 | 113.0 |
| C9-C10-C11 | 112.2 |

## CN(C)c1cc(Oc2ccccc2)on1

| bond | length (Å) |
| --- | --- |
| C1-N2 | 1.450 |
| N2-C3 | 1.452 |
| N2-C4 | 1.376 |
| C4:C5 | 1.429 |
| C5:C6 | 1.356 |
| C6-O7 | 1.336 |
| O7-C8 | 1.392 |
| C8:C9 | 1.384 |
| C9:C10 | 1.392 |
| C10:C11 | 1.390 |
| C11:C12 | 1.392 |
| C12:C13 | 1.390 |
| C6:O14 | 1.325 |
| O14:N15 | 1.419 |
| N15:C4 | 1.317 |
| C13:C8 | 1.387 |

| angle | value (degrees) |
| --- | --- |
| C1-N2-C3 | 114.1 |
| C1-N2-C4 | 116.1 |
| C3-N2-C4 | 115.3 |
| N2-C4-C5 | 126.7 |
| N2-C4-N15 | 120.8 |
| C5-C4-N15 | 112.4 |
| C4-C5-C6 | 102.1 |
| C5-C6-O7 | 133.9 |
| C5-C6-O14 | 112.6 |
| O7-C6-O14 | 113.5 |
| C6-O7-C8 | 115.1 |
| O7-C8-C9 | 118.2 |
| O7-C8-C13 | 119.9 |
| C9-C8-C13 | 121.9 |

## C=CC/C=C/C(=O)CCC=C

| bond | length (Å) |
| --- | --- |
| C1=C2 | 1.332 |
| C2-C3 | 1.502 |
| C3-C4 | 1.499 |
| C4=C5 | 1.337 |
| C5-C6 | 1.479 |
| C6=O7 | 1.217 |
| C6-C8 | 1.515 |
| C8-C9 | 1.526 |
| C9-C10 | 1.498 |
| C10=C11 | 1.332 |

| angle | value (degrees) |
| --- | --- |
| C1-C2-C3 | 124.1 |
| C2-C3-C4 | 111.2 |
| C3-C4-C5 | 124.3 |
| C4-C5-C6 | 124.8 |
| C5-C6-O7 | 119.4 |
| C5-C6-C8 | 119.2 |
| O7-C6-C8 | 121.4 |
| C6-C8-C9 | 113.2 |
| C8-C9-C10 | 112.4 |
| C9-C10-C11 | 123.9 |